**Vibrations of CS[C@H]1CN[C@@](C(F)F)(N(C)C)[C@](OC(F)(F)F)(C(F)(F)F)C1, C11H16F8N2OS (computed, isolated molecules, harmonic)**

Vibrational wavenumbers, cm⁻¹: 37, 49, 62, 71, 79, 99, 102, 114, 132, 148, 155, 166, 184, 191, 195, 202, 221, 240, 248, 266, 288, 294, 307, 323, 338, 346, 372, 425, 445, 453, 466, 488, 505, 525, 527, 559, 576, 595, 611, 626, 662, 692, 700, 740, 746, 754, 832, 846, 898, 915, 942, 955, 977, 992, 1020, 1064, 1067, 1097, 1108, 1124, 1128, 1136, 1142, 1157, 1176, 1185, 1190, 1206, 1223, 1231, 1237, 1261, 1267, 1285, 1291, 1300, 1316, 1348, 1354, 1369, 1390, 1395, 1411, 1419, 1453, 1478, 1481, 1484, 1490, 1498, 1501, 1512, 1519, 1525, 1535, 2974, 2985, 3046, 3052, 3082, 3093, 3094, 3103, 3110, 3115, 3135, 3148, 3163, 3196, 3243, 3593
Zero-point energy: 760.8 kJ/mol
Entropy at 298.15 K (vibrations below 60 cm^-1 counted as 60): 658.8 J/(mol K)
Rotational constants (GHz): 0.284, 0.235, 0.204